A distorted molecule, calculated positions (bohr) and forces (hartree/bohr, ±0.00018). Atoms in the order of the SMILES, hydrogens last

NCc1ccc(C(F)F)[nH]1

Energy above the relaxed shape: 0.0168 hartree

N1: at (3.249, 3.852, -0.901); force (0.0066, 0.0247, 0.0071)
C2: at (3.949, 1.260, -0.406); force (-0.0049, -0.0179, -0.0778)
C3: at (1.672, -0.357, -0.405); force (-0.0556, 0.0098, 0.0171)
C4: at (1.003, -2.762, -1.188); force (0.0650, -0.0066, -0.0132)
C5: at (-1.429, -3.387, -0.478); force (-0.0212, 0.0341, 0.0163)
C6: at (-2.357, -1.207, 0.693); force (-0.0161, -0.0061, -0.0028)
C7: at (-4.978, -0.751, 1.666); force (0.0245, 0.0097, -0.0076)
F8: at (-4.878, -0.121, 4.157); force (-0.0049, 0.0051, 0.0012)
F9: at (-6.066, 1.228, 0.398); force (0.0001, 0.0002, 0.0066)
N10: at (-0.544, 0.646, 0.714); force (0.0223, -0.0799, -0.0277)
H11: at (2.569, 4.139, -2.675); force (0.0018, -0.0073, 0.0047)
H12: at (4.761, 5.048, -0.709); force (-0.0088, -0.0089, 0.0004)
H13: at (5.165, 0.472, -1.964); force (-0.0038, 0.0042, 0.0141)
H14: at (4.946, 1.035, 1.242); force (0.0229, 0.0033, 0.0430)
H15: at (2.445, -3.989, -2.049); force (-0.0135, 0.0046, 0.0029)
H16: at (-2.474, -5.072, -0.832); force (-0.0023, -0.0065, -0.0004)
H17: at (-6.198, -2.342, 1.461); force (-0.0065, -0.0126, -0.0016)
H18: at (-0.711, 2.345, 1.294); force (-0.0054, 0.0500, 0.0179)